Heats of reaction, computed (gas phase, 298.15 K, ±0.017 to 0.04 eV):

reaction	type	heat of reaction (eV)
N#CC=C[SiH3] + Cl ⇌ N#CCC([SiH3])Cl	addition of hydrogen chloride to the C=C bond	-0.478
N#CC=C[SiH3] + BrBr ⇌ N#CC(Br)C([SiH3])Br	addition of bromine to the C=C bond	-0.850
N#CC=C[SiH3] + O ⇌ N#CC(O)C[SiH3]	addition of water to the C=C bond	-0.296
N#CC=C[SiH3] + C=CC=C ⇌ N#CC1CC=CCC1[SiH3]	Diels-Alder reaction with 1,3-butadiene	-1.631
N#CC=C[SiH3] + O ⇌ NC(=O)C=C[SiH3]	addition of water to the C≡N bond	-0.850
N#CC=C[SiH3] + [H][H] ⇌ N#CCC[SiH3]	hydrogenation of the C=C bond	-1.259
N#CC=C[SiH3] + Br ⇌ N#CCC([SiH3])Br	addition of hydrogen bromide to the C=C bond	-0.597
N#CC=C[SiH3] + Br ⇌ N#CC(Br)C[SiH3]	addition of hydrogen bromide to the C=C bond	-0.498
C=Cc1ccc(N)cn1 + Br ⇌ Nc1ccc(CCBr)nc1	addition of hydrogen bromide to the C=C bond	-0.674
C=Cc1ccc(N)cn1 + C=CC=C ⇌ Nc1ccc(C2CC=CCC2)nc1	Diels-Alder reaction with 1,3-butadiene	-1.628
C=Cc1ccc(N)cn1 + ClCl ⇌ C=Cc1ncc(N)cc1Cl + Cl	chlorination of the aromatic ring	-1.227
C=Cc1ccc(N)cn1 + Cl ⇌ Nc1ccc(CCCl)nc1	addition of hydrogen chloride to the C=C bond	-0.574
C=Cc1ccc(N)cn1 + ClCl ⇌ C=Cc1cc(Cl)c(N)cn1 + Cl	chlorination of the aromatic ring	-1.322
C=Cc1ccc(N)cn1 + O[N+](=O)[O-] ⇌ C=Cc1cc([N+](=O)[O-])c(N)cn1 + O	nitration of the aromatic ring with nitric acid	-1.334
C=Cc1ccc(N)cn1 + O ⇌ Nc1ccc(CCO)nc1	addition of water to the C=C bond	-0.389
C=CS(=O)(=O)CCc1ccc(OC)cc1 + Cl ⇌ COc1ccc(CCS(=O)(=O)CCCl)cc1	addition of hydrogen chloride to the C=C bond	-0.709
C=CS(=O)(=O)CCc1ccc(OC)cc1 + Cl ⇌ COc1ccc(CCS(=O)(=O)C(C)Cl)cc1	addition of hydrogen chloride to the C=C bond	-0.673
C=CS(=O)(=O)CCc1ccc(OC)cc1 + [H][H] ⇌ CCS(=O)(=O)CCc1ccc(OC)cc1	hydrogenation of the C=C bond	-1.479
C=CS(=O)(=O)CCc1ccc(OC)cc1 + ClCl ⇌ C=CS(=O)(=O)CCc1ccc(OCCl)cc1 + Cl	chlorination of a saturated carbon	-1.255
C=CS(=O)(=O)CCc1ccc(OC)cc1 + C ⇌ C=CS(C)(=O)=O + CCc1ccc(OC)cc1	exchange of groups with methane	0.214
C=CS(=O)(=O)CCc1ccc(OC)cc1 + BrBr ⇌ COc1ccc(CCS(=O)(=O)C(Br)CBr)cc1	addition of bromine to the C=C bond	-1.073
C=CS(=O)(=O)CCc1ccc(OC)cc1 + C=CC=C ⇌ COc1ccc(CCS(=O)(=O)C2CC=CCC2)cc1	Diels-Alder reaction with 1,3-butadiene	-1.926
C=CS(=O)(=O)CCc1ccc(OC)cc1 + ClCl ⇌ C=CS(=O)(=O)CCc1ccc(OC)c(Cl)c1 + Cl	chlorination of the aromatic ring	-1.152